# Bond strengths of Cc1cccnc1S, calculated (gas phase, 298.15 K, ±1.9 kJ/mol)

bond	radicals formed	bond dissociation enthalpy (kJ/mol)
C-H	Cc1c[c]cnc1S + [H] (hydrogen atom)	476
C-H	Cc1[c]ccnc1S + [H] (hydrogen atom)	469
C-H	Cc1cc[c]nc1S + [H] (hydrogen atom)	453
C-C	[CH3] (methyl radical) + Sc1[c]cccn1	441
C-H	[CH2]c1cccnc1S + [H] (hydrogen atom)	378
S-H	Cc1cccnc1[S] + [H] (hydrogen atom)	363
C-S	Cc1[c]nccc1 + [SH] (sulfanyl radical)	358